**Reaction enthalpies from bond strengths (calculated, isolated molecules, 298.15 K, bond dissociation enthalpies in kJ/mol, from a machine-learned potential, ±2 kJ/mol)**

OCc1cc2ccccc2o1 + hydrogen peroxide, OO -> Oc1cc2ccccc2o1 + OCO: ΔH -252 kJ/mol
  broken: C-C in OCc1cc2ccccc2o1 451, O-O in hydrogen peroxide, OO 210
  formed: C-O in Oc1cc2ccccc2o1 500, C-O in OCO 413

CN(C)CC(O)C#N + methane, C -> CC(O)C#N + trimethylamine, CN(C)C: ΔH 21 kJ/mol
  broken: C-C in CN(C)CC(O)C#N 300, C-H in methane, C 438
  formed: C-C in CC(O)C#N 330, C-H in trimethylamine, CN(C)C 387